**Vibrations of Nc1ccc(CO[SiH2]c2ccc(F)cc2)cc1, C13H14FNOSi (computed, gas phase, harmonic)**

Harmonic vibrations (cm^-1): 26, 34, 45, 66, 75, 128, 151, 166, 204, 266, 288, 297, 327, 375, 396, 405, 408, 414, 420, 491, 516, 566, 612, 626, 631, 650, 655, 723, 729, 768, 784, 794, 828, 832, 834, 837, 847, 858, 914, 950, 953, 960, 972, 981, 1001, 1033, 1036, 1097, 1107, 1109, 1136, 1144, 1184, 1196, 1247, 1262, 1271, 1298, 1308, 1331, 1349, 1357, 1401, 1418, 1473, 1515, 1538, 1560, 1627, 1633, 1641, 1657, 1674, 2218, 2269, 3030, 3090, 3164, 3167, 3168, 3175, 3180, 3185, 3208, 3210, 3567, 3670
Zero-point energy: 632.3 kJ/mol
Entropy at 298.15 K (vibrations below 60 cm^-1 counted as 60): 528.8 J/(mol K)
Rotational constants (GHz): 0.556, 0.423, 0.287